## Heats of reaction (calculated, isolated molecules, 298.15 K, machine-learned potential, ±3 kJ/mol)

reaction: ΔH (kJ/mol) | Gibbs energy of reaction (kJ/mol)
CC(=O)CN(C)C=O + OO ⇌ CC(=O)CN(C)C(=O)O + O: -343.6 | -338.2
CC(=O)CN(C)C=O + ClCl ⇌ CN(C=O)CC(=O)CCl + Cl: -102.9 | -99.5
CC(=O)OCN(C)C=O + ClCl ⇌ CC(=O)OCN(C=O)CCl + Cl: -120.2 | -113.1
CC(=O)OCN(C)C=O + OO ⇌ CC(=O)OCN(C)C(=O)O + O: -339.1 | -334.1
CC(C)CN(C)C=O + C ⇌ CCC + CCN(C)C=O: 20.6 | 12.0
CC(C)CN(C)C=O + ClCl ⇌ CC(C)CN(C=O)CCl + Cl: -125.1 | -122.5
CC(C)CN(C=O)CO + ClCl ⇌ CC(CCl)CN(C=O)CO + Cl: -120.0 | -114.8
CC(C)CN(C=O)CO + C ⇌ CC(C)C + CN(C=O)CO: 23.1 | 15.2
CCCN(C)C=O + OO ⇌ CCCN(C)C(=O)O + O: -343.5 | -338.4
CCCN(C)C=O + C ⇌ CCC + CN(C)C=O: 18.3 | 10.3
CCCN(C=O)COC + ClCl ⇌ CCCN(C=O)COCCl + Cl: -129.4 | -125.4
CCCN(C=O)COC + OO ⇌ CCCN(COC)C(=O)O + O: -342.6 | -336.2